**Bond strengths (computed, isolated molecules, 298.15 K, machine-learned potential, ±2 kJ/mol)**

**C#Cc1nccc(CN)n1**

| bond | radicals formed | bond dissociation enthalpy (kJ/mol) |
| --- | --- | --- |
| C-H | [C]#Cc1nccc(CN)n1 + [H] | 560 |
| C-C | [C]#C + NCc1ccn[c]n1 | 556 |
| C-H | C#Cc1nc[c]c(CN)n1 + [H] | 480 |
| C-H | C#Cc1n[c]cc(CN)n1 + [H] | 447 |
| N-H | C#Cc1nccc(C[NH])n1 + [H] | 417 |
| C-C | C#Cc1n[c]ccn1 + [CH2]N | 388 |
| C-N | C#Cc1nccc([CH2])n1 + [NH2] | 319 |
| C-H | C#Cc1nccc([CH]N)n1 + [H] | 314 |

**CCCCCCC(=O)O**

| bond | radicals formed | bond dissociation enthalpy (kJ/mol) |
| --- | --- | --- |
| C-O | CCCCCC[C]=O + [OH] | 456 |
| O-H | CCCCCCC([O])=O + [H] | 455 |
| C-H | [CH2]CCCCCC(=O)O + [H] | 423 |
| C-H | CCCC[CH]CC(=O)O + [H] | 417 |
| C-H | CCC[CH]CCC(=O)O + [H] | 413 |
| C-H | CC[CH]CCCC(=O)O + [H] | 412 |
| C-H | C[CH]CCCCC(=O)O + [H] | 410 |
| C-H | CCCCC[CH]C(=O)O + [H] | 393 |
| C-C | [CH2]CCCCC + O=[C]O | 388 |
| C-C | [CH3] + [CH2]CCCCC(=O)O | 372 |
| C-C | [CH2]CCC + [CH2]CC(=O)O | 371 |
| C-C | [CH2]CC + [CH2]CCC(=O)O | 370 |
| C-C | [CH2]C + [CH2]CCCC(=O)O | 368 |
| C-C | [CH2]CCCC + [CH2]C(=O)O | 358 |

**C=CC(F)Cl**

| bond | radicals formed | bond dissociation enthalpy (kJ/mol) |
| --- | --- | --- |
| C-H | [CH]=CC(F)Cl + [H] | 468 |
| C-H | C=[C]C(F)Cl + [H] | 463 |
| C-C | [CH]=C + F[CH]Cl | 423 |
| C-F | C=C[CH]Cl + [F] | 406 |
| C-H | C=C[C](F)Cl + [H] | 360 |
| C-Cl | C=C[CH]F + [Cl] | 292 |